Enthalpies of homolysis of O=Cc1cocc1Cl, computed (gas phase, 298.15 K, machine-learned potential, ±0.5 kcal/mol)

bond	radicals formed	enthalpy of homolysis (kcal/mol)
C-C	formyl radical ([CH]=O) + Clc1[c]coc1	105.5
C-Cl	O=Cc1[c]coc1 + chlorine atom ([Cl])	100.5
C-H	O=[C]c1cocc1Cl + hydrogen atom ([H])	90.5
C-H	O=Cc1[c]occ1Cl + hydrogen atom ([H])	120.5
C-H	O=Cc1co[c]c1Cl + hydrogen atom ([H])	122.1